Calculated geometry and vibrations of NN[C@@]1(NS(=O)(=O)c2nnco2)CCCNCC1, C8H16N6O3S (isolated molecules, Å, at the energy minimum):

34
C8H16N6O3S
C 0.342 1.226 -0.517
H -0.101 0.354 2.555
O -3.207 -1.217 -2.384
C 0.965 0.584 2.524
O -2.499 0.502 0.001
N 1.001 2.814 1.312
O -2.741 -1.865 0.713
H -0.438 3.166 -0.149
C 1.176 2.100 2.570
H -0.427 1.110 -1.283
H 2.187 2.316 2.918
H -0.906 2.019 1.077
N -0.515 -0.920 0.476
N 1.498 -2.253 -0.705
H 2.431 -2.559 -0.939
C -2.061 -1.350 -1.687
S -2.038 -0.841 0.022
C 1.587 -0.088 1.305
N -1.637 -2.130 -3.643
C 0.692 -0.141 0.061
C -2.856 -1.727 -3.587
H 0.495 2.522 3.312
N -1.104 -1.879 -2.370
H 1.247 1.555 -1.036
H 2.511 0.412 1.008
H -3.598 -1.747 -4.363
C -0.071 2.334 0.455
H 0.846 -2.735 -1.315
H 1.389 0.157 3.434
H 1.870 2.837 0.798
H 1.853 -1.121 1.532
N 1.428 -0.850 -0.982
H 0.941 -0.721 -1.862
H -0.260 -1.865 0.747

Vibrational wavenumbers, cm⁻¹: 28, 47, 84, 107, 119, 137, 146, 165, 193, 222, 234, 243, 303, 310, 335, 345, 353, 372, 386, 399, 456, 479, 506, 563, 580, 592, 616, 653, 667, 709, 720, 739, 794, 817, 869, 870, 902, 919, 922, 946, 963, 977, 998, 1010, 1026, 1036, 1087, 1092, 1099, 1124, 1126, 1185, 1196, 1205, 1221, 1232, 1252, 1269, 1282, 1314, 1320, 1330, 1337, 1369, 1377, 1384, 1399, 1410, 1422, 1460, 1484, 1496, 1504, 1504, 1515, 1516, 1534, 1540, 1560, 1670, 3027, 3032, 3044, 3047, 3050, 3071, 3077, 3092, 3094, 3120, 3301, 3470, 3499, 3522, 3548, 3580
Zero-point energy: 731 kJ/mol
Entropy at 298.15 K (vibrations below 60 cm^-1 counted as 60): 537.9 J/(mol K)
Rotational constants (GHz): 0.716, 0.279, 0.254